# Proton affinities of CC(C)C1CC(=O)N(N)C1, calculated (gas phase, 298.15 K, machine-learned potential, ±0.5 kcal/mol)

ion formed,atom,proton affinity (kcal/mol)
CC(C)C1CC(=[OH+])N(N)C1,O,219.8
CC(C)C1CC(=O)N([NH3+])C1,N,209.8